# Conformers of O=C=CCC1CCC1, calculated (gas phase, atoms numbered as in the SMILES, hydrogens last, machine-learned potential, ±0.1 kcal/mol)

| conformer | shape | relative energy (kcal/mol) |
| --- | --- | --- |
| 1 | C2-C3-C4-C5 -111°; C3-C4-C5-C6 69° | 0.00 |
| 2 | C2-C3-C4-C5 117°; C3-C4-C5-C6 64° | 0.06 |
| 3 | C2-C3-C4-C5 109°; C3-C4-C5-C6 51° | 0.47 |
| 4 | C2-C3-C4-C5 -112°; C3-C4-C5-C6 172° | 0.50 |
| 5 | C2-C3-C4-C5 116°; C3-C4-C5-C6 169° | 0.83 |